**Reaction energies, computed (isolated molecules, 298.15 K, from a machine-learned potential, ±3 kJ/mol)**

reaction: ΔH (kJ/mol)
CS(=O)(=O)C(C=O)CB(O)O + chlorine (ClCl) → CS(=O)(=O)C(Cl)(C=O)CB(O)O + hydrogen chloride (Cl): -110.7
CS(=O)(=O)C(C=O)CB(O)O + methanol (CO) → COC(O)C(CB(O)O)S(C)(=O)=O: -56.1
CS(=O)(=O)C(C=O)CB(O)O + methylamine (CN) → CN=CC(CB(O)O)S(C)(=O)=O + water (O): -31.3
CS(=O)(=O)C(C=O)CB(O)O + hydrogen peroxide (OO) → CS(=O)(=O)C(CB(O)O)C(=O)O + water (O): -367.4
CS(=O)(=O)C(C=O)CB(O)O + hydrogen ([H][H]) → CS(=O)(=O)C(CO)CB(O)O: -71.4
CS(=O)(=O)C(C=O)CB(O)O + chlorine (ClCl) → CS(=O)(=O)C(C=O)C(Cl)B(O)O + hydrogen chloride (Cl): -103.7
CS(=O)(=O)C(C=O)CB(O)O + hydrogen cyanide (C#N) → CS(=O)(=O)C(CB(O)O)C(O)C#N: -50.0
CS(=O)(=O)C(C=O)CB(O)O + hydroxylamine (NO) → CS(=O)(=O)C(C=NO)CB(O)O + water (O): -55.1